**Calculated bond dissociation enthalpies of COCC1CCOC1=O (gas phase, 298.15 K, ±2 kJ/mol)**

| bond | radicals formed | bond dissociation enthalpy (kJ/mol) |
| --- | --- | --- |
| C-O | methyl radical ([CH3]) + [O]CC1CCOC1=O | 353.1 |
| C-O | methoxy radical (C[O]) + [CH2]C1CCOC1=O | 362.2 |
| C-C | [CH2]OC + O=C1[CH]CCO1 | 344.5 |
| C-H | [CH2]OCC1CCOC1=O + hydrogen atom ([H]) | 404.1 |
| C-H | CO[CH]C1CCOC1=O + hydrogen atom ([H]) | 399.7 |
| C-H | COC[C]1CCOC1=O + hydrogen atom ([H]) | 389.5 |
| C-H | COCC1[CH]COC1=O + hydrogen atom ([H]) | 414.9 |
| C-H | COCC1C[CH]OC1=O + hydrogen atom ([H]) | 406.4 |